# Tautomeric equilibria (calculated, gas phase, 298.15 K, ±0.2 to 0.7 kcal/mol)

tautomer A: tautomer B, ΔH (A to B) (kcal/mol), ΔG (A to B) (kcal/mol), B at equilibrium (%)
CC(O)CCC=O: CC(O)CC=CO, 6.9, 7.9, <1
C=C=CCC(C)=O: C=C=CCC(=C)O, 11.6, 12.5, <1
C=C=CCC(C)=O: C=CC=CC(=C)O, -6.7, -5.2, >99
C=C=CCC(C)=O: C=CC=CC(C)=O, -16.6, -15.8, >99
C=C=CCC(C)=O: C=C=CC=C(C)O, 6.5, 7.0, <1
COC(=O)c1ccc2nc(C(C)C)[nH]c2c1: COC(=O)C1C=Cc2nc(=C(C)C)[nH]c2=C1, 39.9, 38.8, <1
COC(=O)c1ccc2nc(C(C)C)[nH]c2c1: COC(=O)C1C=CC2=NC(C(C)C)=NC2=C1, 36.1, 35.7, <1
COC(=O)c1ccc2nc(C(C)C)[nH]c2c1: COC(=O)c1ccc2c(c1)NC(=C(C)C)N2, 20.1, 18.4, <1
COC(=O)c1ccc2nc(C(C)C)[nH]c2c1: COC(O)=c1ccc2c(c1)N=C(C(C)C)N=2, 42.2, 41.9, <1
N#Cc1cc(C(=O)O)[nH]n1: N#CC1=CC(C(=O)O)N=N1, 34.6, 34.1, <1
N#Cc1cc(C(=O)O)[nH]n1: N#CC1=CC(=C(O)O)N=N1, 30.0, 30.3, <1
N#Cc1cc(C(=O)O)[nH]n1: N#Cc1cc(C(=O)O)n[nH]1, 2.9, 2.7, <1
NC(=O)CO: NC(O)C=O, 17.4, 17.9, <1
NC(=O)CO: NC(O)=CO, 24.8, 25.4, <1
NC(=O)CO: N=C(O)CO, 12.9, 13.6, <1
C#Cc1cc(C2CC2)nc(C(C)C)n1: C#CC1=CC(C2CC2)=NC(=C(C)C)N1, 22.5, 21.2, <1
C#Cc1cc(C2CC2)nc(C(C)C)n1: C#CC1=NC(=C(C)C)NC(C2CC2)=C1, 24.6, 23.3, <1
CCc1c[nH]c(C(C)=O)n1: CCC1=NC(C(C)=O)N=C1, 22.7, 22.5, <1
CCc1c[nH]c(C(C)=O)n1: CC=c1cnc(=C(C)O)[nH]1, 29.5, 29.6, <1
CCc1c[nH]c(C(C)=O)n1: C=C(O)c1ncc(CC)[nH]1, 12.5, 13.3, <1
CCc1c[nH]c(C(C)=O)n1: CCc1cnc(C(C)=O)[nH]1, 0.4, 0.4, 35
OC=CF: O=CCF, -6.5, -7.1, >99
CC(=O)OCC(=O)NCS: C=C(O)OCC(=O)NCS, 25.6, 26.0, <1
CC(=O)OCC(=O)NCS: CC(=O)OCC(O)=NCS, 13.3, 13.5, <1
CC(=O)OCC(=O)NCS: C=C(O)OC=C(O)NCS, 51.9, 52.2, <1
CC(=O)OCC(=O)NCS: CC(=O)OC=C(O)NCS, 24.4, 24.5, <1
CCOc1nnsc1S: CCOc1n[nH]sc1=S, 6.2, 7.1, <1
O=C(O)c1cnc(O)cn1: O=C1C=NC(=C(O)O)C=N1, 26.6, 26.2, <1
O=C(O)c1cnc(O)cn1: O=C(O)c1c[nH]c(=O)cn1, 0.5, 0.4, 34
O=C(O)c1cnc(O)cn1: O=C1C=NC(C(=O)O)C=N1, 27.1, 26.5, <1
O=C(Cc1ccncc1)CC(O)S: OC(=Cc1ccncc1)CC(O)S, 5.8, 5.9, <1
O=C(Cc1ccncc1)CC(O)S: OC(=CC(O)S)C=C1C=CNC=C1, 23.3, 23.0, <1
O=C(Cc1ccncc1)CC(O)S: OC(=CC(O)S)Cc1ccncc1, 7.3, 7.1, <1
O=C(Cc1ccncc1)CC(O)S: O=C(C=C1C=CNC=C1)CC(O)S, 8.3, 8.8, <1